Computed reaction enthalpies from bond strengths (gas phase, 298.15 K, bond dissociation enthalpies in kJ/mol, ±2 kJ/mol)

CC(=O)OC(C)N=O + BrBr -> Br + CC(=O)OC(CBr)N=O
Broken: H-C in CC(=O)OC(C)N=O 427.5, Br-Br in BrBr 192.5
Formed: H-Br in Br 364.7, C-Br in CC(=O)OC(CBr)N=O 284.8
ΔH = 620.0 - 649.5 = -29.5 kJ/mol